**Conformers, computed (gas phase, atoms numbered as in the SMILES, hydrogens last, machine-learned potential, ±0.1 kcal/mol)**

**COC(=O)[C@@H](O)/C=C/c1ccc([N+](=O)[O-])cc1**

conformer: shape, ΔE (kcal/mol)
1: C1-O2-C3-O4 -1°; O2-C3-C5-O6 175°; C3-C5-O6-H22 4°; C3-C5-C7-C8 -119°; C7-C8-C9-C10 -11°; hydrogen bond O6-H···O4 2.04 Å, 0.00
2: C1-O2-C3-O4 -1°; O2-C3-C5-O6 170°; C3-C5-O6-H22 7°; C3-C5-C7-C8 113°; C7-C8-C9-C10 -14°; hydrogen bond O6-H···O4 2.04 Å, 1.23
3: C1-O2-C3-O4 1°; O2-C3-C5-O6 -17°; C3-C5-O6-H22 27°; C3-C5-C7-C8 -127°; C7-C8-C9-C10 175°, 2.49
4: C1-O2-C3-O4 -1°; O2-C3-C5-O6 159°; C3-C5-O6-H22 28°; C3-C5-C7-C8 13°; C7-C8-C9-C10 -161°; hydrogen bond O6-H···O4 2.15 Å, 2.51
5: C1-O2-C3-O4 0°; O2-C3-C5-O6 7°; C3-C5-O6-H22 -17°; C3-C5-C7-C8 -127°; C7-C8-C9-C10 168°, 2.68

**COC(=O)[C@@H](O)/C=C\c1ccc([N+](=O)[O-])cc1**

1: C1-O2-C3-O4 0°; O2-C3-C5-O6 179°; C3-C5-O6-H22 -1°; C3-C5-C7-C8 145°; C7-C8-C9-C10 -142°; hydrogen bond O6-H···O4 2.04 Å, 0.00
2: C1-O2-C3-O4 -4°; O2-C3-C5-O6 -170°; C3-C5-O6-H22 -22°; C3-C5-C7-C8 -34°; C7-C8-C9-C10 136°; hydrogen bond O6-H···O4 2.08 Å, 1.50

**COC(=O)[C@@H](O)/C=C/c1ccco1**

1: C1-O2-C3-O4 -1°; O2-C3-C5-O6 166°; C3-C5-O6-H18 12°; C3-C5-C7-C8 114°; C7-C8-C9-C10 -178°; hydrogen bond O6-H···O4 2.06 Å, 0.00
2: C1-O2-C3-O4 -1°; O2-C3-C5-O6 175°; C3-C5-O6-H18 5°; C3-C5-C7-C8 -117°; C7-C8-C9-C10 -1°; hydrogen bond O6-H···O4 2.04 Å, 0.32
3: C1-O2-C3-O4 -1°; O2-C3-C5-O6 155°; C3-C5-O6-H18 37°; C3-C5-C7-C8 -6°; C7-C8-C9-C10 179°, 1.12
4: C1-O2-C3-O4 -1°; O2-C3-C5-O6 171°; C3-C5-O6-H18 7°; C3-C5-C7-C8 112°; C7-C8-C9-C10 0°; hydrogen bond O6-H···O4 2.04 Å, 1.19
5: C1-O2-C3-O4 0°; O2-C3-C5-O6 -22°; C3-C5-O6-H18 34°; C3-C5-C7-C8 -128°; C7-C8-C9-C10 178°, 1.32

**COC(=O)[C@@H](O)/C=C\c1ccco1**

1: C1-O2-C3-O4 -2°; O2-C3-C5-O6 171°; C3-C5-O6-H18 7°; C3-C5-C7-C8 104°; C7-C8-C9-C10 -26°; hydrogen bond O6-H···O4 2.04 Å, 0.00
2: C1-O2-C3-O4 -1°; O2-C3-C5-O6 174°; C3-C5-O6-H18 4°; C3-C5-C7-C8 97°; C7-C8-C9-C10 179°; hydrogen bond O6-H···O4 2.03 Å, 0.10
3: C1-O2-C3-O4 0°; O2-C3-C5-O6 177°; C3-C5-O6-H18 3°; C3-C5-C7-C8 155°; C7-C8-C9-C10 25°; hydrogen bond O6-H···O4 2.04 Å, 0.71
4: C1-O2-C3-O4 -2°; O2-C3-C5-O6 167°; C3-C5-O6-H18 46°; C3-C5-C7-C8 -81°; C7-C8-C9-C10 -177°, 2.39

**COC(=O)[C@@H](O)/C=C\c1ccncc1**

1: C1-O2-C3-O4 1°; O2-C3-C5-O6 -178°; C3-C5-O6-H19 -5°; C3-C5-C7-C8 142°; C7-C8-C9-C10 41°; hydrogen bond O6-H···O4 2.04 Å, 0.00
2: C1-O2-C3-O4 0°; O2-C3-C5-O6 176°; C3-C5-O6-H19 1°; C3-C5-C7-C8 146°; C7-C8-C9-C10 37°; hydrogen bond O6-H···O4 2.04 Å, 0.01
3: C1-O2-C3-O4 -6°; O2-C3-C5-O6 -171°; C3-C5-O6-H19 -20°; C3-C5-C7-C8 -32°; C7-C8-C9-C10 135°; hydrogen bond O6-H···O4 2.07 Å, 1.37
4: C1-O2-C3-O4 1°; O2-C3-C5-O6 7°; C3-C5-O6-H19 -20°; C3-C5-C7-C8 106°; C7-C8-C9-C10 136°, 2.13
5: C1-O2-C3-O4 -2°; O2-C3-C5-O6 165°; C3-C5-O6-H19 19°; C3-C5-C7-C8 -100°; C7-C8-C9-C10 -132°; hydrogen bond O6-H···O4 2.14 Å, 2.18

**COC(=O)/C=C\[C@@H](O)CC#N**

1: C1-O2-C3-O4 0°; O2-C3-C5-C6 167°; C5-C6-C7-O8 67°; C6-C7-O8-H18 -71°; C6-C7-C9-C10 59°; hydrogen bond O8-H···O4 1.93 Å, 0.00
2: C1-O2-C3-O4 1°; O2-C3-C5-C6 178°; C5-C6-C7-O8 -44°; C6-C7-O8-H18 59°; C6-C7-C9-C10 56°; hydrogen bond O8-H···O4 1.80 Å, 0.54
3: C1-O2-C3-O4 0°; O2-C3-C5-C6 -171°; C5-C6-C7-O8 159°; C6-C7-O8-H18 -175°; C6-C7-C9-C10 -174°, 0.58
4: C1-O2-C3-O4 0°; O2-C3-C5-C6 -168°; C5-C6-C7-O8 152°; C6-C7-O8-H18 66°; C6-C7-C9-C10 -63°, 1.07
5: C1-O2-C3-O4 0°; O2-C3-C5-C6 168°; C5-C6-C7-O8 70°; C6-C7-O8-H18 -74°; C6-C7-C9-C10 173°; hydrogen bond O8-H···O4 1.98 Å, 1.41